## Computed electron affinities of radicals (isolated molecules, 298.15 K, machine-learned potential, ±0.5 kcal/mol)

radical                      anion                         electron affinity (kcal/mol)
CCCC([NH])Cc1ccccc1          CCCC([NH-])Cc1ccccc1          25.7
CCCC(C)(C)[O]                CCCC(C)(C)[O-]                46.1
CCCC#CCC[O]                  CCCC#CCC[O-]                  46.5
CC(C[CH]C#N)[N+](=O)[O-]     CC(C[CH-]C#N)[N+](=O)[O-]     47.7
[CH2]C(=O)OCC=CC(=O)CC=C     C=CCC(=O)C=CCOC([CH2-])=O     49.1
C=C[CH]C(=O)C=CCOC(C)=O      C=C[CH-]C(=O)C=CCOC(C)=O      49.8
[O]c1ccc2cccc(C(F)(F)F)c2c1  [O-]c1ccc2cccc(C(F)(F)F)c2c1  63.8
CC(C)c1cccc(C([O])=O)c1      CC(C)c1cccc(C(=O)[O-])c1      82.7